Computed acidities of N#Cc1cc(C(N)=O)on1 (isolated molecules, 298.15 K, machine-learned potential, ±0.5 kcal/mol)

{"ion_formed": "N#Cc1cc(C([NH-])=O)on1", "atom": "N", "deprotonation_enthalpy_kcal_per_mol": 339.2}